Heats of reaction (calculated, isolated molecules, 298.15 K, from a machine-learned potential, ±3 kJ/mol)

| reaction | type | ΔH (kJ/mol) | ΔG (kJ/mol) |
| --- | --- | --- | --- |
| C1CC2NCNC2N1 + chlorine (ClCl) -> ClC1CNC2NCNC12 + hydrogen chloride (Cl) | chlorination of a saturated carbon | -124.2 | -122.2 |
| C1CC2NCNC2N1 + chlorine (ClCl) -> ClC12NCCC1NCN2 + hydrogen chloride (Cl) | chlorination of a saturated carbon | -152.8 | -149.8 |
| C1CC2NCOC2C1 + chlorine (ClCl) -> ClC1NC2CCCC2O1 + hydrogen chloride (Cl) | chlorination of a saturated carbon | -155.7 | -154.6 |
| C1CC2NCOC2C1 + chlorine (ClCl) -> ClC12CCCC1NCO2 + hydrogen chloride (Cl) | chlorination of a saturated carbon | -135.5 | -133.9 |